**Tautomeric equilibria (computed, gas phase, 298.15 K, ±0.4 kcal/mol)**

tautomer A: tautomer B; ΔH (A to B) (kcal/mol); ΔG (A to B) (kcal/mol)
[N-]=[N+]=NC=C(O)CF: [N-]=[N+]=NCC(=O)CF; -4.3; -4.4
[N-]=[N+]=NCC(O)=CF: [N-]=[N+]=NCC(=O)CF; -8.4; -8.8